## Bonds broken and formed (computed, gas phase, 298.15 K, bond dissociation enthalpies in kJ/mol, ±2 kJ/mol)

C=CN(C)CC(=O)OC + OO → C=CN(C)CO + COC(=O)O: ΔH -284.5 kJ/mol
  broken: C-C in C=CN(C)CC(=O)OC 345.4, O-O in OO 209.5
  formed: C-O in C=CN(C)CO 371.1, C-O in COC(=O)O 468.3

CSc1nnsn1 + ClCl → Cl + ClCSc1nnsn1: ΔH -101.4 kJ/mol
  broken: H-C in CSc1nnsn1 400.8, Cl-Cl in ClCl 242.0
  formed: H-Cl in Cl 431.1, C-Cl in ClCSc1nnsn1 313.1